Proton affinities (computed, gas phase, 298.15 K, machine-learned potential, ±0.03 eV)

CN(C)c1cccc2cc([N+](=O)[O-])[nH]c12:

ion formed,atom,proton affinity (eV)
C[NH+](C)c1cccc2cc([N+](=O)[O-])[nH]c12,N,9.368

COC(=O)c1cc2cccc(C(=O)O)c2[nH]1:

ion formed,atom,proton affinity (eV)
COC(=[OH+])c1cc2cccc(C(=O)O)c2[nH]1,O,8.906
COC(=O)c1cc2cccc(C(O)=[OH+])c2[nH]1,O,8.687
C[OH+]C(=O)c1cc2cccc(C(=O)O)c2[nH]1,O,7.922

COC(=O)c1cc2cccc(C(=O)OC)c2[nH]1:

ion formed,atom,proton affinity (eV)
COC(=O)c1cccc2cc(C(=[OH+])OC)[nH]c12,O,8.978
COC(=O)c1cc2cccc(C(=[OH+])OC)c2[nH]1,O,8.877
COC(=O)c1cccc2cc(C(=O)[OH+]C)[nH]c12,O,7.994
COC(=O)c1cc2cccc(C(=O)[OH+]C)c2[nH]1,O,7.956

COC(=O)c1cc2cccc(C(C)=O)c2[nH]1:

ion formed,atom,proton affinity (eV)
COC(=[OH+])c1cc2cccc(C(C)=O)c2[nH]1,O,8.962
COC(=O)c1cc2cccc(C(C)=[OH+])c2[nH]1,O,8.906
C[OH+]C(=O)c1cc2cccc(C(C)=O)c2[nH]1,O,7.977

COC(=O)c1cc2cccc(C(C)C)c2[nH]1:

ion formed,atom,proton affinity (eV)
COC(=[OH+])c1cc2cccc(C(C)C)c2[nH]1,O,8.964
C[OH+]C(=O)c1cc2cccc(C(C)C)c2[nH]1,O,7.942

COC(=O)c1cc2cccc(C(N)=O)c2[nH]1:

ion formed,atom,proton affinity (eV)
COC(=O)c1cc2cccc(C(N)=[OH+])c2[nH]1,O,9.158
COC(=[OH+])c1cc2cccc(C(N)=O)c2[nH]1,O,9.023
C[OH+]C(=O)c1cc2cccc(C(N)=O)c2[nH]1,O,8.039

COC(=O)c1cc2cccc(C=O)c2[nH]1:

ion formed,atom,proton affinity (eV)
COC(=O)c1cc2cccc(C=[OH+])c2[nH]1,O,8.960
COC(=[OH+])c1cc2cccc(C=O)c2[nH]1,O,8.860
C[OH+]C(=O)c1cc2cccc(C=O)c2[nH]1,O,7.874

COC(=O)c1cc2cccc(CN)c2[nH]1:

ion formed,atom,proton affinity (eV)
COC(=O)c1cc2cccc(C[NH3+])c2[nH]1,N,9.456
COC(=[OH+])c1cc2cccc(CN)c2[nH]1,O,9.127
C[OH+]C(=O)c1cc2cccc(CN)c2[nH]1,O,8.154